# Bond strengths, computed (isolated molecules, 298.15 K, ±2 kJ/mol)

## CCCC(=O)OCC(C)(C)C

bond,radicals formed,bond dissociation enthalpy (kJ/mol)
C-H,[CH2]C(C)(C)COC(=O)CCC + [H] (hydrogen atom),430
C-H,[CH2]CCC(=O)OCC(C)(C)C + [H] (hydrogen atom),426
C-O,CCC[C]=O + CC(C)(C)C[O],416
C-H,C[CH]CC(=O)OCC(C)(C)C + [H] (hydrogen atom),416
C-H,CCCC(=O)O[CH]C(C)(C)C + [H] (hydrogen atom),413
C-H,CC[CH]C(=O)OCC(C)(C)C + [H] (hydrogen atom),396
C-C,[CH2]CC + CC(C)(C)CO[C]=O,391
C-O,CCCC([O])=O + [CH2]C(C)(C)C,379
C-C,[CH3] (methyl radical) + [CH2]CC(=O)OCC(C)(C)C,376
C-C,CCCC(=O)OC[C](C)C + [CH3] (methyl radical),369
C-C,[CH2]OC(=O)CCC + C[C](C)C (tert-butyl radical),366
C-C,[CH2]C (ethyl radical) + [CH2]C(=O)OCC(C)(C)C,358

## COCOC(=S)COC(F)(F)F

bond,radicals formed,bond dissociation enthalpy (kJ/mol)
C-F,COCOC(=S)CO[C](F)F + [F] (fluorine atom),536
C-O,COCOC(=S)C[O] + F[C](F)F,434
C-H,[CH2]OCOC(=S)COC(F)(F)F + [H] (hydrogen atom),413
C-H,CO[CH]OC(=S)COC(F)(F)F + [H] (hydrogen atom),410
C-O,COC[O] + FC(F)(F)OC[C]=S,381
C-O,C[O] (methoxy radical) + [CH2]OC(=S)COC(F)(F)F,375
C-C,COCO[C]=S + [CH2]OC(F)(F)F,360
C-H,COCOC(=S)[CH]OC(F)(F)F + [H] (hydrogen atom),360
C-O,[CH2]C(=S)OCOC + [O]C(F)(F)F,353
C-O,[CH3] (methyl radical) + [O]COC(=S)COC(F)(F)F,340
C-O,[CH2]OC + [O]C(=S)COC(F)(F)F,275

## CCOC(=S)CC(N)=O

bond,radicals formed,bond dissociation enthalpy (kJ/mol)
N-H,CCOC(=S)CC([NH])=O + [H] (hydrogen atom),477
C-H,[CH2]COC(=S)CC(N)=O + [H] (hydrogen atom),431
C-N,CCOC(=S)C[C]=O + [NH2] (amino radical),417
C-H,C[CH]OC(=S)CC(N)=O + [H] (hydrogen atom),409
C-O,CC[O] + NC(=O)C[C]=S,401
C-C,[CH3] (methyl radical) + [CH2]OC(=S)CC(N)=O,380
C-H,CCOC(=S)[CH]C(N)=O + [H] (hydrogen atom),370
C-C,CCO[C]=S + [CH2]C(N)=O,358
C-C,[CH2]C(=S)OCC + N[C]=O,320
C-O,[CH2]C (ethyl radical) + NC(=O)CC([O])=S,271